**Tautomeric equilibria (calculated, isolated molecules, 298.15 K, machine-learned potential, ±0.3 kcal/mol)**

tautomer A: tautomer B; ΔH (A to B) (kcal/mol); ΔG (A to B) (kcal/mol)
- N=CCCBr: NC=CCBr; -1.1; -0.8
- C#CCN=C(O)OCN: C#CCNC(=O)OCN; -18.4; -19.1